Vibrations, computed (gas phase, harmonic)

**ClCc1ccccc1, C7H7Cl**

Harmonic vibrations (cm^-1): 30, 110, 273, 326, 409, 481, 568, 628, 704, 710, 790, 827, 857, 920, 934, 988, 1008, 1020, 1050, 1100, 1168, 1179, 1199, 1243, 1300, 1334, 1363, 1491, 1496, 1535, 1636, 1655, 3098, 3161, 3176, 3177, 3190, 3200, 3210
Zero-point energy: 75.1 kcal/mol
Entropy at 298.15 K (vibrations below 60 cm^-1 counted as 60): 353.6 J/(mol K)
Rotational constants (GHz): 4.208, 1.001, 0.896

**Clc1ccc(-c2ccccc2)cc1, C12H9Cl**

Harmonic vibrations (cm^-1): 59, 68, 100, 180, 260, 266, 332, 406, 411, 419, 485, 503, 550, 624, 644, 672, 710, 726, 773, 776, 842, 850, 859, 934, 968, 984, 990, 1006, 1015, 1026, 1038, 1060, 1102, 1122, 1123, 1174, 1196, 1205, 1286, 1311, 1316, 1331, 1358, 1425, 1483, 1518, 1546, 1608, 1631, 1644, 1654, 3178, 3180, 3189, 3190, 3192, 3198, 3210, 3212, 3213
Zero-point energy: 107.7 kcal/mol
Entropy at 298.15 K (vibrations below 60 cm^-1 counted as 60): 416.3 J/(mol K)
Rotational constants (GHz): 2.876, 0.299, 0.277

**FC(F)(F)c1ccc(-c2ccccc2)cc1, C13H9F3**

Harmonic vibrations (cm^-1): 10, 49, 68, 88, 142, 192, 224, 264, 345, 402, 410, 416, 431, 440, 506, 543, 586, 610, 626, 646, 648, 710, 739, 748, 781, 801, 857, 860, 863, 936, 980, 990, 994, 1007, 1015, 1026, 1040, 1060, 1094, 1102, 1129, 1174, 1175, 1200, 1205, 1209, 1297, 1317, 1325, 1344, 1358, 1360, 1435, 1484, 1527, 1565, 1615, 1634, 1652, 1668, 3180, 3182, 3190, 3192, 3194, 3200, 3209, 3211, 3214
Zero-point energy: 116.8 kcal/mol
Entropy at 298.15 K (vibrations below 60 cm^-1 counted as 60): 469.6 J/(mol K)
Rotational constants (GHz): 1.915, 0.214, 0.202

**N#Cc1ccc(-c2ccccc2)cc1, C13H9N**

Harmonic vibrations (cm^-1): 55, 68, 91, 148, 173, 272, 281, 364, 408, 415, 470, 520, 523, 554, 570, 626, 656, 695, 710, 737, 777, 803, 855, 860, 860, 937, 979, 991, 992, 1008, 1015, 1026, 1042, 1061, 1103, 1130, 1175, 1199, 1203, 1225, 1290, 1316, 1317, 1339, 1358, 1433, 1483, 1524, 1556, 1600, 1630, 1652, 1659, 2280, 3180, 3182, 3191, 3193, 3194, 3201, 3210, 3211, 3211
Zero-point energy: 112.6 kcal/mol
Entropy at 298.15 K (vibrations below 60 cm^-1 counted as 60): 426.4 J/(mol K)
Rotational constants (GHz): 2.870, 0.315, 0.290

**O=Cc1ccccc1, C7H6O**

Harmonic vibrations (cm^-1): 112, 217, 231, 412, 439, 457, 623, 657, 701, 757, 839, 866, 940, 998, 1014, 1017, 1024, 1044, 1097, 1175, 1186, 1232, 1334, 1350, 1420, 1490, 1528, 1634, 1650, 1757, 2929, 3173, 3188, 3199, 3208, 3214
Zero-point energy: 68.8 kcal/mol
Entropy at 298.15 K (vibrations below 60 cm^-1 counted as 60): 334.3 J/(mol K)
Rotational constants (GHz): 5.277, 1.574, 1.213